**Vibrations (computed, gas phase, harmonic)**

**COC(=O)N1C[C@H](C)CC1=O, C7H11NO3**

Vibrational wavenumbers, cm⁻¹: 51, 76, 112, 142, 155, 167, 237, 241, 270, 324, 370, 407, 444, 517, 602, 629, 718, 795, 821, 874, 900, 950, 971, 1004, 1070, 1093, 1130, 1186, 1188, 1205, 1211, 1231, 1247, 1277, 1287, 1359, 1369, 1383, 1413, 1423, 1473, 1484, 1498, 1505, 1508, 1509, 1532, 1775, 1822, 3032, 3034, 3038, 3050, 3068, 3110, 3118, 3131, 3138, 3151, 3185
Zero-point energy: 114.4 kcal/mol
Entropy at 298.15 K (vibrations below 60 cm^-1 counted as 60): 433.5 J/(mol K)
Rotational constants (GHz): 2.309, 0.725, 0.565

**CP(C)C[C@](O)(C#N)OC(F)(F)F, C6H9F3NO2P**

Vibrational wavenumbers, cm⁻¹: 39, 47, 63, 84, 108, 153, 173, 190, 206, 218, 221, 256, 297, 334, 369, 386, 406, 422, 504, 551, 601, 610, 645, 693, 718, 728, 754, 772, 807, 836, 879, 920, 947, 973, 1037, 1101, 1120, 1209, 1233, 1275, 1282, 1301, 1320, 1336, 1416, 1452, 1468, 1470, 1478, 1483, 2292, 3027, 3030, 3052, 3115, 3116, 3118, 3130, 3144, 3812
Zero-point energy: 96.8 kcal/mol
Entropy at 298.15 K (vibrations below 60 cm^-1 counted as 60): 505.5 J/(mol K)
Rotational constants (GHz): 1.068, 0.487, 0.423